Calculated bond lengths and angles (gas phase, atoms numbered as in the SMILES, hydrogens last)

CP(C)c1ncsn1:

| bond | length (Å) |
| --- | --- |
| C1-P2 | 1.836 |
| P2-C3 | 1.831 |
| P2-C4 | 1.826 |
| C4:N5 | 1.376 |
| N5:C6 | 1.306 |
| C6:S7 | 1.703 |
| S7:N8 | 1.650 |
| N8:C4 | 1.318 |

| angle | value (degrees) |
| --- | --- |
| C1-P2-C3 | 100.9 |
| C1-P2-C4 | 98.0 |
| C3-P2-C4 | 99.0 |
| P2-C4-N5 | 118.9 |
| P2-C4-N8 | 122.3 |
| N5-C4-N8 | 118.7 |
| C4-N5-C6 | 108.3 |
| N5-C6-S7 | 112.6 |
| C6-S7-N8 | 92.5 |
| S7-N8-C4 | 107.9 |

CP(C)c1nnc(N)c(F)c1[C@](C)(N)/C=N/O:

| bond | length (Å) |
| --- | --- |
| C1-P2 | 1.833 |
| P2-C3 | 1.831 |
| P2-C4 | 1.855 |
| C4:N5 | 1.323 |
| N5:N6 | 1.336 |
| N6:C7 | 1.322 |
| C7-N8 | 1.369 |
| C7:C9 | 1.407 |
| C9-F10 | 1.345 |
| C9:C11 | 1.367 |
| C11-C12 | 1.534 |
| C12-C13 | 1.532 |
| C12-N14 | 1.464 |
| C12-C15 | 1.512 |
| C15=N16 | 1.271 |
| N16-O17 | 1.403 |
| C11:C4 | 1.428 |

| angle | value (degrees) |
| --- | --- |
| C1-P2-C3 | 99.7 |
| C1-P2-C4 | 99.3 |
| C3-P2-C4 | 99.4 |
| P2-C4-N5 | 114.3 |
| P2-C4-C11 | 122.4 |
| N5-C4-C11 | 123.4 |
| C4-N5-N6 | 121.6 |
| N5-N6-C7 | 118.8 |
| N6-C7-N8 | 118.1 |
| N6-C7-C9 | 121.7 |
| N8-C7-C9 | 120.2 |
| C7-C9-F10 | 115.0 |
| C7-C9-C11 | 121.1 |
| F10-C9-C11 | 123.8 |

CP(C)c1nnc(SC(F)F)s1:

| bond | length (Å) |
| --- | --- |
| C1-P2 | 1.838 |
| P2-C3 | 1.828 |
| P2-C4 | 1.825 |
| C4:N5 | 1.302 |
| N5:N6 | 1.374 |
| N6:C7 | 1.300 |
| C7-S8 | 1.747 |
| S8-C9 | 1.815 |
| C9-F10 | 1.348 |
| C9-F11 | 1.343 |
| C7:S12 | 1.726 |
| S12:C4 | 1.739 |

| angle | value (degrees) |
| --- | --- |
| C1-P2-C3 | 100.6 |
| C1-P2-C4 | 98.5 |
| C3-P2-C4 | 98.2 |
| P2-C4-N5 | 124.3 |
| P2-C4-S12 | 122.3 |
| N5-C4-S12 | 113.3 |
| C4-N5-N6 | 113.4 |
| N5-N6-C7 | 112.1 |
| N6-C7-S8 | 124.9 |
| N6-C7-S12 | 114.6 |
| S8-C7-S12 | 120.5 |
| C7-S8-C9 | 97.5 |
| S8-C9-F10 | 106.0 |
| S8-C9-F11 | 111.3 |

CP(C)c1nnc2ccc(NS(=O)(=O)[C@]3([N+](=O)[O-])C[C@H]3Br)nc2n1:

| bond | length (Å) |
| --- | --- |
| C1-P2 | 1.835 |
| P2-C3 | 1.830 |
| P2-C4 | 1.829 |
| C4:N5 | 1.374 |
| N5:N6 | 1.299 |
| N6:C7 | 1.355 |
| C7:C8 | 1.417 |
| C8:C9 | 1.360 |
| C9:C10 | 1.429 |
| C10-N11 | 1.392 |
| N11-S12 | 1.647 |
| S12=O13 | 1.417 |
| S12=O14 | 1.422 |
| S12-C15 | 1.778 |
| C15-N16 | 1.480 |
| N16=O17 | 1.224 |
| N16-O18 | 1.214 |
| C15-C19 | 1.508 |
| C19-C20 | 1.484 |
| C20-Br21 | 1.897 |
| C10:N22 | 1.305 |
| N22:C23 | 1.356 |
| C23:N24 | 1.344 |
| N24:C4 | 1.320 |
| C23:C7 | 1.405 |
| C20-C15 | 1.509 |

| angle | value (degrees) |
| --- | --- |
| C1-P2-C3 | 101.2 |
| C1-P2-C4 | 98.9 |
| C3-P2-C4 | 99.2 |
| P2-C4-N5 | 114.3 |
| P2-C4-N24 | 119.6 |
| N5-C4-N24 | 126.0 |
| C4-N5-N6 | 119.0 |
| N5-N6-C7 | 118.4 |
| N6-C7-C8 | 119.7 |
| N6-C7-C23 | 121.4 |
| C8-C7-C23 | 118.9 |
| C7-C8-C9 | 118.3 |
| C8-C9-C10 | 118.2 |
| C9-C10-N11 | 117.1 |